**Conformers (calculated, gas phase, atoms numbered as in the SMILES, hydrogens last, ±0.004 eV)**

**FCCC1CC1**

conformer: shape, ΔE (eV)
1: F1-C2-C3-C4 63°; C2-C3-C4-C5 84°, 0.000
2: F1-C2-C3-C4 75°; C2-C3-C4-C5 49°, 0.087

**FCC[SiH3]**

1: F1-C2-C3-Si4 -180°, 0.000
2: F1-C2-C3-Si4 -53°, 0.025

**Fc1ccc([C@@H](F)C[C@@H]2CO2)cc1**

1: C4-C5-C6-F7 147°; C5-C6-C8-C9 62°; C6-C8-C9-C10 135°, 0.000
2: C4-C5-C6-F7 159°; C5-C6-C8-C9 167°; C6-C8-C9-C10 21°, 0.035
3: C4-C5-C6-F7 -41°; C5-C6-C8-C9 65°; C6-C8-C9-C10 -92°, 0.046
4: C4-C5-C6-F7 167°; C5-C6-C8-C9 -56°; C6-C8-C9-C10 -90°, 0.052
5: C4-C5-C6-F7 -23°; C5-C6-C8-C9 -58°; C6-C8-C9-C10 152°, 0.067

**Fc1ccc(C[C@@H](F)Cc2ccccc2)cc1**

1: C4-C5-C6-C7 62°; C5-C6-C7-F8 -70°; C6-C7-C9-C10 64°; C7-C9-C10-C11 65°, 0.000
2: C4-C5-C6-C7 113°; C5-C6-C7-F8 174°; C6-C7-C9-C10 -51°; C7-C9-C10-C11 -63°, 0.008
3: C4-C5-C6-C7 100°; C5-C6-C7-F8 68°; C6-C7-C9-C10 69°; C7-C9-C10-C11 74°, 0.019
4: C4-C5-C6-C7 98°; C5-C6-C7-F8 64°; C6-C7-C9-C10 -53°; C7-C9-C10-C11 101°, 0.041
5: C4-C5-C6-C7 -58°; C5-C6-C7-F8 -180°; C6-C7-C9-C10 83°; C7-C9-C10-C11 66°, 0.041